Computed deprotonation enthalpies of N#CC1C(=O)NC1c1ccc(N)cc1 (isolated molecules, 298.15 K, machine-learned potential, ±0.03 eV)

ion formed,atom,deprotonation enthalpy (eV)
N#CC1C(=O)[N-]C1c1ccc(N)cc1,N,14.781
N#C[C-]1C(=O)NC1c1ccc(N)cc1,C,14.895
N#CC1C(=O)NC1c1ccc([NH-])cc1,N,15.258